Vibrations, computed (gas phase, harmonic)

**CC(C)ONc1nnc(NC(=O)[C@H]2C[C@H]3CCCNCC[C@@H]3C2)s1, C16H27N5O2S**

Vibrational wavenumbers, cm⁻¹: 10, 16, 24, 32, 36, 63, 85, 88, 105, 122, 141, 177, 185, 197, 204, 214, 233, 257, 262, 278, 296, 308, 313, 341, 358, 366, 393, 414, 425, 459, 473, 490, 518, 520, 534, 544, 589, 610, 629, 643, 688, 702, 709, 756, 760, 775, 812, 829, 839, 846, 871, 878, 891, 915, 923, 933, 941, 957, 960, 979, 996, 1024, 1026, 1046, 1051, 1069, 1080, 1096, 1123, 1128, 1142, 1154, 1157, 1168, 1179, 1187, 1201, 1208, 1208, 1250, 1262, 1275, 1279, 1286, 1303, 1316, 1324, 1330, 1334, 1340, 1346, 1349, 1366, 1383, 1384, 1386, 1399, 1405, 1407, 1411, 1412, 1417, 1421, 1425, 1474, 1479, 1482, 1487, 1489, 1493, 1494, 1501, 1502, 1509, 1510, 1512, 1520, 1539, 1594, 1742, 2943, 2996, 3005, 3009, 3027, 3031, 3034, 3038, 3039, 3041, 3048, 3049, 3051, 3052, 3057, 3062, 3074, 3082, 3098, 3106, 3119, 3130, 3133, 3136, 3508, 3563, 3628
Zero-point energy: 1150.5 kJ/mol
Entropy at 298.15 K (vibrations below 60 cm^-1 counted as 60): 680.3 J/(mol K)
Rotational constants (GHz): 0.663, 0.066, 0.063

**CC(C)ONc1nnc(NC(=O)[C@@H]2C[C@@H]3CCCNCC[C@@H]3C2)s1, C16H27N5O2S**

Vibrational wavenumbers, cm⁻¹: 10, 17, 22, 33, 39, 53, 75, 86, 98, 126, 157, 165, 175, 205, 212, 215, 242, 258, 260, 278, 282, 310, 333, 355, 363, 386, 395, 408, 428, 468, 470, 496, 513, 522, 534, 542, 590, 608, 616, 639, 690, 703, 713, 738, 755, 768, 801, 813, 835, 838, 874, 883, 891, 904, 926, 932, 941, 960, 976, 990, 1004, 1015, 1034, 1055, 1067, 1071, 1075, 1098, 1115, 1126, 1139, 1151, 1156, 1166, 1187, 1192, 1196, 1201, 1209, 1246, 1250, 1266, 1273, 1300, 1311, 1321, 1329, 1332, 1335, 1342, 1349, 1362, 1366, 1367, 1384, 1387, 1396, 1400, 1403, 1407, 1412, 1417, 1425, 1426, 1472, 1474, 1482, 1487, 1489, 1490, 1494, 1499, 1502, 1502, 1509, 1512, 1520, 1540, 1595, 1741, 2930, 2994, 2997, 3018, 3020, 3029, 3030, 3035, 3036, 3038, 3041, 3046, 3048, 3059, 3069, 3073, 3075, 3093, 3096, 3102, 3119, 3129, 3132, 3136, 3512, 3567, 3629
Zero-point energy: 1150.5 kJ/mol
Entropy at 298.15 K (vibrations below 60 cm^-1 counted as 60): 681.3 J/(mol K)
Rotational constants (GHz): 0.594, 0.067, 0.064

**CC(C)Oc1cc([C@H](C)CS(N)(=O)=O)cc([N+](=O)[O-])c1, C12H18N2O5S**

Vibrational wavenumbers, cm⁻¹: 22, 34, 43, 48, 62, 79, 108, 130, 134, 149, 181, 203, 212, 228, 236, 241, 245, 275, 287, 307, 330, 358, 391, 406, 413, 436, 460, 492, 505, 517, 528, 547, 606, 610, 637, 642, 702, 762, 771, 786, 839, 876, 884, 898, 903, 920, 924, 938, 946, 960, 962, 1010, 1034, 1050, 1088, 1104, 1120, 1125, 1156, 1176, 1177, 1190, 1198, 1215, 1274, 1291, 1316, 1352, 1360, 1373, 1377, 1391, 1393, 1409, 1418, 1418, 1426, 1450, 1485, 1489, 1496, 1500, 1503, 1505, 1510, 1519, 1585, 1592, 1628, 1674, 3036, 3040, 3046, 3050, 3062, 3075, 3117, 3125, 3126, 3127, 3133, 3133, 3139, 3195, 3227, 3255, 3532, 3650
Zero-point energy: 799.2 kJ/mol
Entropy at 298.15 K (vibrations below 60 cm^-1 counted as 60): 622.8 J/(mol K)
Rotational constants (GHz): 0.375, 0.208, 0.163